Bond lengths and angles of CS(=O)(=O)[C@]1(S(=O)(=O)CN)CCc2nsnc2C1 (calculated, isolated molecules, atoms numbered as in the SMILES, hydrogens last):

{"bond": "C1-S2", "length_angstrom": 1.762}
{"bond": "S2=O3", "length_angstrom": 1.434}
{"bond": "S2=O4", "length_angstrom": 1.435}
{"bond": "S2-C5", "length_angstrom": 1.828}
{"bond": "C5-S6", "length_angstrom": 1.824}
{"bond": "S6=O7", "length_angstrom": 1.439}
{"bond": "S6=O8", "length_angstrom": 1.438}
{"bond": "S6-C9", "length_angstrom": 1.812}
{"bond": "C9-N10", "length_angstrom": 1.432}
{"bond": "C5-C11", "length_angstrom": 1.542}
{"bond": "C11-C12", "length_angstrom": 1.530}
{"bond": "C12-C13", "length_angstrom": 1.493}
{"bond": "C13:N14", "length_angstrom": 1.321}
{"bond": "N14:S15", "length_angstrom": 1.627}
{"bond": "S15:N16", "length_angstrom": 1.628}
{"bond": "N16:C17", "length_angstrom": 1.320}
{"bond": "C17-C18", "length_angstrom": 1.498}
{"bond": "C18-C5", "length_angstrom": 1.539}
{"bond": "C17:C13", "length_angstrom": 1.419}
{"bond": "C1-H19", "length_angstrom": 1.084}
{"bond": "C1-H20", "length_angstrom": 1.086}
{"bond": "C1-H21", "length_angstrom": 1.089}
{"bond": "C9-H22", "length_angstrom": 1.086}
{"bond": "C9-H23", "length_angstrom": 1.088}
{"bond": "N10-H24", "length_angstrom": 1.011}
{"bond": "N10-H25", "length_angstrom": 1.011}
{"bond": "C11-H26", "length_angstrom": 1.091}
{"bond": "C11-H27", "length_angstrom": 1.090}
{"bond": "C12-H28", "length_angstrom": 1.089}
{"bond": "C12-H29", "length_angstrom": 1.090}
{"bond": "C18-H30", "length_angstrom": 1.090}
{"bond": "C18-H31", "length_angstrom": 1.093}

{"angle": "C1-S2-O3", "value_degrees": 107.5}
{"angle": "C1-S2-O4", "value_degrees": 109.0}
{"angle": "C1-S2-C5", "value_degrees": 107.5}
{"angle": "O3-S2-O4", "value_degrees": 119.6}
{"angle": "O3-S2-C5", "value_degrees": 105.7}
{"angle": "O4-S2-C5", "value_degrees": 106.9}
{"angle": "S2-C5-S6", "value_degrees": 110.9}
{"angle": "S2-C5-C11", "value_degrees": 104.8}
{"angle": "S2-C5-C18", "value_degrees": 109.6}
{"angle": "S6-C5-C11", "value_degrees": 112.2}
{"angle": "S6-C5-C18", "value_degrees": 107.5}
{"angle": "C11-C5-C18", "value_degrees": 111.9}
{"angle": "C5-S6-O7", "value_degrees": 108.1}
{"angle": "C5-S6-O8", "value_degrees": 106.0}